## Bond lengths and angles (calculated, gas phase, atoms numbered as in the SMILES, hydrogens last)

### COc1c(N)nsc1[N+](=O)[O-]

bond	length (Å)
C1-O2	1.436
O2-C3	1.348
C3:C4	1.433
C4-N5	1.373
C4:N6	1.313
N6:S7	1.651
S7:C8	1.707
C8-N9	1.435
N9=O10	1.225
N9-O11	1.223
C8:C3	1.373

angle	value (degrees)
C1-O2-C3	114.7
O2-C3-C4	120.8
O2-C3-C8	130.6
C4-C3-C8	108.5
C3-C4-N5	121.2
C3-C4-N6	116.2
N5-C4-N6	122.5
C4-N6-S7	110.7
N6-S7-C8	93.8
S7-C8-N9	120.3
S7-C8-C3	110.8
N9-C8-C3	128.8
C8-N9-O10	116.3
C8-N9-O11	118.2

### COc1c(/N=C\c2nnsn2)cc(C(=O)O)nc1Br

bond	length (Å)
C1-O2	1.433
O2-C3	1.357
C3:C4	1.400
C4-N5	1.399
N5=C6	1.271
C6-C7	1.472
C7:N8	1.371
N8:N9	1.292
N9:S10	1.656
S10:N11	1.609
C4:C12	1.391
C12:C13	1.382
C13-C14	1.503
C14=O15	1.200
C14-O16	1.334
C13:N17	1.339
N17:C18	1.318
C18-Br19	1.884
C18:C3	1.395
N11:C7	1.322

angle	value (degrees)
C1-O2-C3	113.0
O2-C3-C4	120.3
O2-C3-C18	121.9
C4-C3-C18	117.6
C3-C4-N5	120.4
C3-C4-C12	118.9
N5-C4-C12	120.5
C4-N5-C6	122.4
N5-C6-C7	128.3
C6-C7-N8	117.5
C6-C7-N11	125.4
N8-C7-N11	117.1
C7-N8-N9	111.4
N8-N9-S10	108.8